# Conformers (calculated, isolated molecules, atoms numbered as in the SMILES, hydrogens last, machine-learned potential, ±0.4 kJ/mol)

## C[Si](C)(C)CN(C=O)CS

conformer  shape                                                                                          ΔE (kJ/mol)
1          C1-Si2-C5-N6 -52°; Si2-C5-N6-C7 109°; C5-N6-C7-O8 -176°; C5-N6-C9-S10 102°; N6-C9-S10-H25 69°  0.00
2          C1-Si2-C5-N6 56°; Si2-C5-N6-C7 108°; C5-N6-C7-O8 169°; C5-N6-C9-S10 -82°; N6-C9-S10-H25 -70°   0.63
3          C1-Si2-C5-N6 -63°; Si2-C5-N6-C7 94°; C5-N6-C7-O8 -5°; C5-N6-C9-S10 -72°; N6-C9-S10-H25 84°     3.74
4          C1-Si2-C5-N6 178°; Si2-C5-N6-C7 93°; C5-N6-C7-O8 -4°; C5-N6-C9-S10 -72°; N6-C9-S10-H25 145°    6.91

## CC(=O)Nc1ncccc1-c1ccco1

conformer  shape                                                      ΔE (kJ/mol)
1          C1-C2-N4-C5 6°; C2-N4-C5-N6 21°; C9-C10-C11-C12 -153°      0.00
2          C1-C2-N4-C5 166°; C2-N4-C5-N6 -121°; C9-C10-C11-C12 -152°  7.22
3          C1-C2-N4-C5 9°; C2-N4-C5-N6 115°; C9-C10-C11-C12 156°      9.13
4          C1-C2-N4-C5 -1°; C2-N4-C5-N6 -131°; C9-C10-C11-C12 33°     13.65
5          C1-C2-N4-C5 178°; C2-N4-C5-N6 41°; C9-C10-C11-C12 -33°     17.43

## COC/N=C/C=C\CC(C)=O

conformer  shape                                                                                         ΔE (kJ/mol)
1          C1-O2-C3-N4 180°; O2-C3-N4-C5 1°; N4-C5-C6-C7 179°; C6-C7-C8-C9 -105°; C7-C8-C9-C10 83°       0.00
2          C1-O2-C3-N4 179°; O2-C3-N4-C5 0°; N4-C5-C6-C7 179°; C6-C7-C8-C9 134°; C7-C8-C9-C10 -172°      1.44
3          C1-O2-C3-N4 -68°; O2-C3-N4-C5 -132°; N4-C5-C6-C7 179°; C6-C7-C8-C9 -77°; C7-C8-C9-C10 -73°    5.32
4          C1-O2-C3-N4 -68°; O2-C3-N4-C5 -127°; N4-C5-C6-C7 -179°; C6-C7-C8-C9 -142°; C7-C8-C9-C10 178°  5.97
5          C1-O2-C3-N4 -67°; O2-C3-N4-C5 135°; N4-C5-C6-C7 180°; C6-C7-C8-C9 -77°; C7-C8-C9-C10 -75°     5.97

## CC(=O)NCSSCc1ccc([N+](=O)[O-])cc1

conformer  shape                                                                                     ΔE (kJ/mol)
1          C1-C2-N4-C5 168°; C2-N4-C5-S6 -96°; N4-C5-S6-S7 44°; C5-S6-S7-C8 78°; S6-S7-C8-C9 -174°   0.00
2          C1-C2-N4-C5 167°; C2-N4-C5-S6 -95°; N4-C5-S6-S7 43°; C5-S6-S7-C8 76°; S6-S7-C8-C9 42°     4.10
3          C1-C2-N4-C5 -177°; C2-N4-C5-S6 77°; N4-C5-S6-S7 102°; C5-S6-S7-C8 -98°; S6-S7-C8-C9 62°   5.77
4          C1-C2-N4-C5 176°; C2-N4-C5-S6 -87°; N4-C5-S6-S7 109°; C5-S6-S7-C8 -91°; S6-S7-C8-C9 164°  10.61
5          C1-C2-N4-C5 25°; C2-N4-C5-S6 68°; N4-C5-S6-S7 55°; C5-S6-S7-C8 -91°; S6-S7-C8-C9 -51°     11.41

## O=C(/C=C/CO)C[SiH3]

conformer  shape                                                                     ΔE (kJ/mol)
1          O1-C2-C3-C4 -178°; C3-C4-C5-O6 3°; C4-C5-O6-H13 65°; O1-C2-C7-Si8 92°     0.00
2          O1-C2-C3-C4 -178°; C3-C4-C5-O6 -125°; C4-C5-O6-H13 61°; O1-C2-C7-Si8 91°  0.09
3          O1-C2-C3-C4 177°; C3-C4-C5-O6 0°; C4-C5-O6-H13 -180°; O1-C2-C7-Si8 -92°   1.46
4          O1-C2-C3-C4 179°; C3-C4-C5-O6 2°; C4-C5-O6-H13 66°; O1-C2-C7-Si8 2°       1.58
5          O1-C2-C3-C4 0°; C3-C4-C5-O6 0°; C4-C5-O6-H13 180°; O1-C2-C7-Si8 0°        2.24

18
O=C(/C=C/CO)C[SiH3] conformer 1, 0.00 kJ/mol
O -0.8822 2.5282 0.2509
C -0.3213 1.4541 0.3711
C 0.0816 0.7074 -0.8421
C 0.6687 -0.4924 -0.8441
C 1.0661 -1.2402 -2.0783
O 0.8379 -0.5459 -3.2824
C -0.0737 0.8659 1.7342
Si -1.4668 -0.2760 2.2838
H -0.1622 1.2029 -1.7729
H 0.8879 -0.9990 0.0892
H 0.4807 -2.1582 -2.1423
H 2.1147 -1.5433 -1.9861
H 1.4076 0.2257 -3.2998
H 0.8674 0.3175 1.7776
H -0.0278 1.6921 2.4431
H -1.1966 -0.7257 3.6626
H -2.7506 0.4431 2.2358
H -1.5315 -1.4562 1.3998

18
O=C(/C=C/CO)C[SiH3] conformer 2, 0.09 kJ/mol
O 0.9675 2.6190 -0.1807
C 0.2695 1.6212 -0.1883
C 0.2611 0.7377 1.0021
C -0.4200 -0.4071 1.1155
C -0.3699 -1.2781 2.3298
O 0.0114 -2.6058 2.0013
C -0.5401 1.2521 -1.3999
Si 0.4129 0.1218 -2.5679
H 0.8868 1.0897 1.8143
H -1.0322 -0.7764 0.3012
H 0.2976 -0.8436 3.0778
H -1.3619 -1.3634 2.7713
H 0.8906 -2.5739 1.6182
H -0.7637 2.1710 -1.9410
H -1.4776 0.7663 -1.1311
H 1.6475 0.7913 -3.0105
H -0.4364 -0.1849 -3.7337
H 0.7568 -1.1369 -1.8785

18
O=C(/C=C/CO)C[SiH3] conformer 3, 1.46 kJ/mol
O 2.6598 0.5510 -0.3826
C 1.5940 0.0568 -0.0614
C 0.4960 0.9336 0.4018
C -0.7291 0.5085 0.7204
C -1.8394 1.3982 1.1636
O -1.3969 2.7381 1.2014
C 1.3781 -1.4299 -0.1722
Si 0.6407 -1.9252 -1.8316
H 0.7417 1.9849 0.4540
H -0.9852 -0.5425 0.6607
H -2.1825 1.0669 2.1501
H -2.6802 1.2787 0.4711
H -2.1248 3.2887 1.4912
H 0.7422 -1.8123 0.6262
H 2.3551 -1.9064 -0.0969
H 0.5321 -3.3958 -1.8857
H -0.7071 -1.3429 -1.9853
H 1.5054 -1.4503 -2.9249

18
O=C(/C=C/CO)C[SiH3] conformer 4, 1.58 kJ/mol
O -0.9212 -0.1834 -2.0659
C -0.3689 0.0426 -1.0024
C -0.6455 -0.8255 0.1606
C -0.0801 -0.6708 1.3608
C -0.3456 -1.5473 2.5443
O -1.2271 -2.6171 2.2932
C 0.5907 1.2035 -0.8782
Si 0.6851 2.1587 -2.4956
H -1.3660 -1.6129 -0.0180
H 0.6279 0.1339 1.5269
H -0.8086 -0.9516 3.3321
H 0.6100 -1.9042 2.9434
H -0.8044 -3.2205 1.6788
H 0.2757 1.8606 -0.0638
H 1.5801 0.8326 -0.5975
H 1.6194 3.2859 -2.2859
H 1.2119 1.3111 -3.5772
H -0.6335 2.7043 -2.8555

## O=C(/C=C\CO)C[SiH3]

conformer  shape                                                                                                    ΔE (kJ/mol)
1          O1-C2-C3-C4 -18°; C3-C4-C5-O6 70°; C4-C5-O6-H13 -71°; O1-C2-C7-Si8 -94°; hydrogen bond O6-H···O1 1.96 Å  0.00
2          O1-C2-C3-C4 18°; C3-C4-C5-O6 -70°; C4-C5-O6-H13 71°; O1-C2-C7-Si8 -96°; hydrogen bond O6-H···O1 1.96 Å   0.18
3          O1-C2-C3-C4 -20°; C3-C4-C5-O6 72°; C4-C5-O6-H13 -71°; O1-C2-C7-Si8 10°; hydrogen bond O6-H···O1 1.99 Å   4.86
4          O1-C2-C3-C4 3°; C3-C4-C5-O6 176°; C4-C5-O6-H13 180°; O1-C2-C7-Si8 -5°                                    8.55

18
O=C(/C=C\CO)C[SiH3] conformer 1, 0.00 kJ/mol
O -0.1999 -1.2684 0.7662
C -0.4884 -0.1848 0.2793
C 0.5194 0.8671 0.0180
C 1.7376 0.9050 0.5783
C 2.3000 -0.1142 1.5385
O 2.5741 -1.3528 0.9184
C -1.8981 0.1277 -0.1226
Si -2.1903 -0.2694 -1.9442
H 0.2174 1.6676 -0.6459
H 2.3754 1.7416 0.3188
H 3.2452 0.2485 1.9347
H 1.6070 -0.2432 2.3750
H 1.7056 -1.7295 0.7296
H -2.1242 1.1838 0.0311
H -2.5780 -0.4836 0.4694
H -1.2682 0.5286 -2.7750
H -3.5809 0.0787 -2.2869
H -1.9538 -1.7026 -2.1827

18
O=C(/C=C\CO)C[SiH3] conformer 2, 0.18 kJ/mol
O -0.1211 -0.5677 1.5009
C 0.3759 0.2061 0.6959
C 0.9217 -0.2400 -0.6065
C 0.6364 -1.4172 -1.1833
C -0.2524 -2.4912 -0.6062
O 0.3181 -3.1258 0.5185
C 0.4095 1.6799 0.9654
Si -1.0353 2.5585 0.1282
H 1.5584 0.4630 -1.1284
H 1.0825 -1.6149 -2.1509
H -0.4104 -3.2669 -1.3513
H -1.2250 -2.0572 -0.3559
H 0.2872 -2.4598 1.2163
H 0.3389 1.8454 2.0393
H 1.3317 2.1234 0.5869
H -0.9367 2.3854 -1.3334
H -0.9751 3.9940 0.4573
H -2.3045 1.9848 0.6072

18
O=C(/C=C\CO)C[SiH3] conformer 3, 4.86 kJ/mol
O 0.6448 -0.6300 0.5987
C 0.0865 -0.1569 -0.3815
C -0.0674 1.2995 -0.5815
C 0.0192 2.2091 0.4008
C 0.3096 1.9104 1.8507
O 1.6535 1.5298 2.0631
C -0.4743 -1.0617 -1.4486
Si -0.4609 -2.8654 -0.9142
H -0.3036 1.6220 -1.5875
H -0.1303 3.2480 0.1316
H 0.1454 2.8057 2.4448
H -0.3753 1.1356 2.2061
H 1.7243 0.6483 1.6777
H 0.1295 -0.9311 -2.3525
H -1.4795 -0.7302 -1.7197
H 0.9168 -3.3460 -0.7244
H -1.0973 -3.6563 -1.9874
H -1.2409 -3.0309 0.3239

18
O=C(/C=C\CO)C[SiH3] conformer 4, 8.55 kJ/mol
O 0.6379 -0.8103 -0.2694
C -0.1234 0.1192 -0.4905
C -0.8971 0.7632 0.5883
C -0.7796 0.4241 1.8799
C 0.1131 -0.6274 2.4497
O -0.0392 -0.5682 3.8625
C -0.3042 0.6498 -1.8921
Si 0.8642 -0.1918 -3.1003
H -1.5821 1.5512 0.3057
H -1.3780 0.9463 2.6167
H 1.1475 -0.4497 2.1474
H -0.1670 -1.6077 2.0564
H 0.5244 -1.2376 4.2514
H -1.3449 0.4937 -2.1919
H -0.1625 1.7339 -1.8905
H 0.5672 -1.6302 -3.1991
H 2.2641 0.0184 -2.6948
H 0.6595 0.4230 -4.4292